Geometry, calculated (gas phase, Å, at the energy minimum)

15
C4H7NO3
N 0.3553 -2.3352 0.2900
H -1.1531 1.8774 -0.1223
H -0.4114 -0.1043 1.2325
O -0.4755 -1.6036 -1.6768
H -0.9801 0.8753 -1.5945
C -0.8472 -0.2229 0.2420
H 0.6987 -3.1755 -0.1370
H 0.4982 -2.1834 1.2685
H -1.9203 -0.3789 0.3681
C -0.3050 -1.4388 -0.4853
H 2.3618 2.1559 0.1481
C -0.6421 1.0323 -0.5760
C 1.3102 1.9432 0.3572
O 0.7507 2.2136 1.3854
O 0.7598 1.3448 -0.6998
SMILES: NC(=O)CCOC=O

38
C14H17BrFN3O2
N -0.1946 -2.1479 0.8051
Br 4.3542 4.0971 -0.9436
C -3.0117 0.1167 -0.1549
H 2.6151 -3.7521 1.2708
C 0.3907 1.6001 -0.5739
O 1.6744 -0.3385 -0.0742
H -0.8185 -2.5771 1.4757
N 1.0129 -3.9765 -0.0888
H -3.9780 0.2170 -0.6456
F 1.4637 4.9826 -1.2418
N -0.7228 0.8024 -0.4155
C -2.4171 1.8964 -1.7873
H -2.1831 0.2940 1.8444
C 2.7798 3.0917 -0.7713
H 2.6266 -2.6572 -0.1180
H -0.9981 -3.5407 -0.5829
C 1.9916 -3.1516 0.6149
H -3.4711 1.4427 1.4922
C -3.1385 0.4175 1.3362
C -0.0594 -3.0373 -0.3673
H 1.1232 -2.3043 2.4640
H 0.6679 -4.6921 0.5403
C 1.6723 -0.6805 1.2496
C 2.8273 1.7385 -0.4551
H -1.7331 2.5186 -2.3395
H -0.5724 3.4947 -0.9874
C 1.6546 1.0240 -0.3623
H -0.5548 -0.1147 -0.0182
H -2.6900 -0.9205 -0.2889
H 0.2300 -2.4283 -1.2230
H 3.7718 1.2450 -0.2827
C 0.3577 2.9657 -0.8660
C -2.0292 1.0177 -0.8524
C 1.5403 3.6784 -0.9600
H -3.4657 1.9623 -2.0310
H -3.8610 -0.2507 1.8033
O 1.9861 0.0577 2.1362
C 1.1590 -2.0909 1.3987
SMILES: C=C(CC)Nc1cc(F)c(Br)cc1OC(=O)[C@@H]1CNCN1

16
C5H7ClO2S
H 1.2164 2.2940 -1.2518
S 2.6207 0.5569 0.3822
C 0.5198 1.4664 -1.1457
Cl -0.7301 2.7008 0.9460
H -1.3492 -2.2871 1.3793
H -1.5623 1.1641 -0.6212
O -0.5559 -1.1287 -0.8074
C -0.8368 1.9680 -0.6807
C 0.2665 -0.7712 0.0038
H -0.1069 -3.2892 0.6077
H 0.0087 -2.9217 2.3529
O 0.5062 -1.3830 1.1550
C -0.2949 -2.5504 1.3819
H 0.3711 0.9982 -2.1228
C 1.1306 0.4436 -0.2293
H -1.2036 2.7394 -1.3499
SMILES: COC(=O)C(=S)CCCl

38
C11H14ClF3N6O2S
H -0.1843 2.1582 -0.8294
O -1.8997 0.5875 -0.0630
H -3.1488 2.4296 1.5384
N -0.0277 -0.5701 -0.5094
C 1.7070 -1.7005 -0.5601
O 2.7974 -0.6821 1.3686
H -0.8771 -1.6224 -3.6274
H 4.8156 -0.9763 4.6974
H -3.2911 -1.9536 -2.2753
C -1.0744 0.2194 -1.1591
C -3.0324 1.2906 -0.3177
N -1.8067 -0.5173 -2.1104
N 0.6994 -0.0438 0.4988
N 0.5863 -1.5325 -1.2099
H -1.7629 -2.5750 -1.6023
H 2.5875 1.3227 1.8118
S -4.0874 1.1846 -1.6561
Cl -2.6601 -0.4873 -4.6331
H 3.0580 -1.0950 4.6688
C -1.3151 -0.6429 -3.4520
F 0.7537 1.2354 -2.3234
H 1.7335 0.2138 2.8949
F -1.2036 2.1709 -2.5450
H 3.8103 1.1753 3.9143
C 3.9445 -0.9744 4.0456
C -2.4554 -1.7320 -1.6156
C -3.5770 2.1614 0.5874
N -5.1631 2.2812 -0.9611
C 3.8674 0.3162 3.2434
F 2.5832 -2.6188 -0.8923
H -0.6025 0.1298 -3.6975
H 4.0128 -1.8371 3.3862
H -2.8373 -1.5607 -0.6138
C -0.4043 1.5183 -1.6817
H 4.7656 0.4441 2.6379
C 2.6605 0.3718 2.3406
C 1.7935 -0.7805 0.5085
N -4.7653 2.6917 0.1932
SMILES: CCCOc1nn([C@@](Oc2cnns2)(C(F)F)N(C)CCl)nc1F

27
C11H13NO2
H -2.2698 -0.6019 3.5212
C 1.5621 1.2068 -3.4761
C 0.1239 -0.6843 -3.0191
H -0.7083 0.1679 -0.7023
C 0.9541 0.3382 -2.5778
C 0.6196 -0.0088 0.9496
C -1.3043 -0.7299 4.0265
N -0.1792 -0.4698 3.1479
H -0.3084 -1.3826 -2.3171
C 1.3200 1.0578 -4.8341
H 0.2839 -0.0582 -6.3508
H -1.2249 -1.7595 4.3806
H -0.7626 -1.6092 -4.7332
O 0.0264 0.0290 5.8944
C 0.3113 0.1988 -0.3348
C -1.2037 0.1998 5.2226
H 1.6444 0.0247 1.2907
O 1.2602 0.5223 -1.2471
C -0.4276 -0.2796 1.9126
H -1.3238 1.2352 4.8866
H 1.7895 1.7324 -5.5355
H -1.9940 -0.0204 5.9383
H 0.6984 -0.0058 5.2060
C 0.4735 0.0519 -5.2933
H 2.2110 1.9830 -3.0976
C -0.1178 -0.8154 -4.3844
H -1.4537 -0.3224 1.5262
SMILES: OCC/N=C/C=C/Oc1ccccc1

16
C4H8O2S2
O 0.6405 -2.0241 -0.0339
S -0.2752 3.2276 -0.6397
H 0.1366 -1.3337 1.8616
H -2.2184 1.8309 -0.8675
S -0.4864 0.2515 -1.3082
C 1.9611 -1.5490 0.1689
H -0.4913 2.8673 0.6296
H -1.1434 -2.1030 0.9086
H 2.0182 -0.4650 0.0481
O -1.3550 0.6684 1.1501
C -0.7781 -0.0859 0.4034
H 2.5851 -2.0241 -0.5809
H -1.3868 2.1225 -2.4059
C -1.2493 1.8864 -1.3538
C -0.2734 -1.4481 0.8539
H 2.3159 -1.8216 1.1657
SMILES: COCC(=O)SCS